Bond lengths and angles of CCCNC(=O)OCC(C)C, computed (isolated molecules, atoms numbered as in the SMILES, hydrogens last)

{"bond": "C1-C2", "length_angstrom": 1.521}
{"bond": "C2-C3", "length_angstrom": 1.522}
{"bond": "C3-N4", "length_angstrom": 1.448}
{"bond": "N4-C5", "length_angstrom": 1.354}
{"bond": "C5=O6", "length_angstrom": 1.211}
{"bond": "C5-O7", "length_angstrom": 1.352}
{"bond": "O7-C8", "length_angstrom": 1.435}
{"bond": "C8-C9", "length_angstrom": 1.518}
{"bond": "C9-C10", "length_angstrom": 1.523}
{"bond": "C9-C11", "length_angstrom": 1.522}
{"bond": "C1-H12", "length_angstrom": 1.090}
{"bond": "C1-H13", "length_angstrom": 1.088}
{"bond": "C1-H14", "length_angstrom": 1.091}
{"bond": "C2-H15", "length_angstrom": 1.091}
{"bond": "C2-H16", "length_angstrom": 1.092}
{"bond": "C3-H17", "length_angstrom": 1.090}
{"bond": "C3-H18", "length_angstrom": 1.089}
{"bond": "N4-H19", "length_angstrom": 1.003}
{"bond": "C8-H20", "length_angstrom": 1.088}
{"bond": "C8-H21", "length_angstrom": 1.090}
{"bond": "C9-H22", "length_angstrom": 1.092}
{"bond": "C10-H23", "length_angstrom": 1.092}
{"bond": "C10-H24", "length_angstrom": 1.089}
{"bond": "C10-H25", "length_angstrom": 1.090}
{"bond": "C11-H26", "length_angstrom": 1.092}
{"bond": "C11-H27", "length_angstrom": 1.089}
{"bond": "C11-H28", "length_angstrom": 1.090}

{"angle": "C1-C2-C3", "value_degrees": 111.4}
{"angle": "C2-C3-N4", "value_degrees": 113.6}
{"angle": "C3-N4-C5", "value_degrees": 120.7}
{"angle": "N4-C5-O6", "value_degrees": 125.1}
{"angle": "N4-C5-O7", "value_degrees": 110.2}
{"angle": "O6-C5-O7", "value_degrees": 124.7}
{"angle": "C5-O7-C8", "value_degrees": 115.0}
{"angle": "O7-C8-C9", "value_degrees": 112.4}
{"angle": "C8-C9-C10", "value_degrees": 108.7}
{"angle": "C8-C9-C11", "value_degrees": 111.2}
{"angle": "C10-C9-C11", "value_degrees": 111.2}